Conformers of CN[C@]1(C(F)(F)F)C[C@H](O)C[C@@H]2CC[C@]21N(C)CF (computed, isolated molecules, atoms numbered as in the SMILES, hydrogens last, ±0.4 kJ/mol):

conformer	shape	energy above the lowest (kJ/mol)
1	C1-N2-C3-C4 -50°; N2-C3-C4-F5 73°; C8-C9-O10-H27 -64°; C14-C15-N16-C17 71°; C15-N16-C18-F19 -86°; N2 on C3 equatorial; C4 on C3 axial; O10 on C9 equatorial; C13 on C12 equatorial; C14 on C15 equatorial; N16 on C15 axial	0.0
2	C1-N2-C3-C4 -56°; N2-C3-C4-F5 -164°; C8-C9-O10-H27 173°; C14-C15-N16-C17 34°; C15-N16-C18-F19 80°; N2 on C3 equatorial; C4 on C3 axial; O10 on C9 equatorial; C13 on C12 equatorial; C14 on C15 equatorial; N16 on C15 axial	2.5
3	C1-N2-C3-C4 96°; N2-C3-C4-F5 61°; C8-C9-O10-H27 171°; C14-C15-N16-C17 -176°; C15-N16-C18-F19 75°; N2 on C3 equatorial; C4 on C3 axial; O10 on C9 equatorial; C13 on C12 equatorial; C14 on C15 equatorial; N16 on C15 axial	6.5
4	C1-N2-C3-C4 -55°; N2-C3-C4-F5 -167°; C8-C9-O10-H27 172°; C14-C15-N16-C17 -180°; C15-N16-C18-F19 77°; N2 on C3 equatorial; C4 on C3 axial; O10 on C9 equatorial; C13 on C12 equatorial; C14 on C15 equatorial; N16 on C15 axial	8.6
5	C1-N2-C3-C4 96°; N2-C3-C4-F5 61°; C8-C9-O10-H27 -66°; C14-C15-N16-C17 -176°; C15-N16-C18-F19 76°; N2 on C3 equatorial; C4 on C3 axial; O10 on C9 equatorial; C13 on C12 equatorial; C14 on C15 equatorial; N16 on C15 axial	10.8